Electron affinities of radicals (computed, isolated molecules, 298.15 K, from a machine-learned potential, ±0.5 kcal/mol):

radical	anion	electron affinity (kcal/mol)
CC(=O)OCSCC[NH]	CC(=O)OCSCC[NH-]	25.6
C#CCC=CCNC([CH2])=O	C#CCC=CCNC([CH2-])=O	37.6
[CH2]C(=O)OC1CCCC1CC	[CH2-]C(=O)OC1CCCC1CC	41.6
[CH2]C(=O)OCSCCN	[CH2-]C(=O)OCSCCN	50.0
C[C](CCCO)C(=O)N=[N+]=[N-]	C[C-](CCCO)C(=O)N=[N+]=[N-]	51.9
CC(C)(C)c1cccnc1[O]	CC(C)(C)c1cccnc1[O-]	63.2
C#CCC=CC[N]C(C)=O	C#CCC=CC[N-]C(C)=O	66.4
CC(C)C1=N[N]C(CF)=C1	CC(C)c1cc(CF)[n-]n1	70.5
[C]#CCC=CCNC(C)=O	[C-]#CCC=CCNC(C)=O	73.8
[C]#Cc1ccc(P(C)(C)=O)cc1	[C-]#Cc1ccc(P(C)(C)=O)cc1	80.6
COP([O])(=O)OCN(C)C	COP(=O)([O-])OCN(C)C	91.3